**Bond strengths of OCC1CCC1, computed (isolated molecules, 298.15 K, ±0.4 kcal/mol)**

| bond | radicals formed | bond dissociation enthalpy (kcal/mol) |
| --- | --- | --- |
| C-C | [CH2]O + [CH]1CCC1 | 87.3 |
| C-O | [OH] + [CH2]C1CCC1 | 93.1 |
| C-H | O[CH]C1CCC1 + [H] | 93.8 |
| C-H | OC[C]1CCC1 + [H] | 99.0 |
| C-H | OCC1C[CH]C1 + [H] | 99.8 |
| C-H | OCC1[CH]CC1 + [H] | 100.1 |
| O-H | [O]CC1CCC1 + [H] | 104.3 |